Isomers of C7H11FOS (computed, isolated molecules, 298.15 K, ±0.8 kJ/mol)

isomer: relative enthalpy (kJ/mol)
C=CO[C@@H](/C=C\CF)SC: 8.5
C=CO[C@@H](/C=C/CF)SC: 0.0